Conformers (computed, gas phase, atoms numbered as in the SMILES, hydrogens last, machine-learned potential, ±0.1 kcal/mol):

C#Cc1nc(C(=O)N[C@@H]2OCC[C@H]3CCOC[C@H]32)sc1S:

conformer: shape | relative energy (kcal/mol)
- 1: N4-C5-C6-O7 179°; C5-C6-N8-C9 173°; C6-N8-C9-O10 -93°; S19-C20-S21-H37 -179°; N8 on C9 equatorial; C14 on C13 axial; C17 on C18 equatorial; C12 on C13 equatorial; C9 on C18 axial | 0.00
- 2: N4-C5-C6-O7 -179°; C5-C6-N8-C9 -169°; C6-N8-C9-O10 73°; S19-C20-S21-H37 -180°; N8 on C9 equatorial; C14 on C13 axial; C17 on C18 equatorial; C12 on C13 equatorial; C9 on C18 axial | 1.65
- 3: N4-C5-C6-O7 -178°; C5-C6-N8-C9 -174°; C6-N8-C9-O10 70°; S19-C20-S21-H37 -2° | 4.68
- 4: N4-C5-C6-O7 177°; C5-C6-N8-C9 -19°; C6-N8-C9-O10 -71°; S19-C20-S21-H37 -2°; N8 on C9 equatorial; C14 on C13 axial; C17 on C18 equatorial; C12 on C13 equatorial; C9 on C18 axial | 4.87

CN(C)c1snc(F)c1O:

- 1: C1-N2-C4-S5 139°; C7-C9-O10-H17 0° | 0.00
- 2: C1-N2-C4-S5 101°; C7-C9-O10-H17 165° | 1.24
- 3: C1-N2-C4-S5 114°; C7-C9-O10-H17 -180° | 5.64